Bond strengths (computed, isolated molecules, 298.15 K, ±2 kJ/mol)

**O=C(O)CC(=O)Nc1cccc(C(=O)O)c1**

{"bond": "C-H", "radicals_formed": "O=C(O)CC(=O)Nc1[c]c(C(=O)O)ccc1 + [H]", "bond_dissociation_enthalpy_kj_per_mol": 480.1}
{"bond": "C-H", "radicals_formed": "O=C(O)CC(=O)Nc1cc[c]c(C(=O)O)c1 + [H]", "bond_dissociation_enthalpy_kj_per_mol": 479.2}
{"bond": "C-H", "radicals_formed": "O=C(O)CC(=O)Nc1[c]ccc(C(=O)O)c1 + [H]", "bond_dissociation_enthalpy_kj_per_mol": 475.0}
{"bond": "C-N", "radicals_formed": "[NH]C(=O)CC(=O)O + O=C(O)c1c[c]ccc1", "bond_dissociation_enthalpy_kj_per_mol": 474.1}
{"bond": "C-H", "radicals_formed": "O=C(O)CC(=O)Nc1c[c]cc(C(=O)O)c1 + [H]", "bond_dissociation_enthalpy_kj_per_mol": 472.6}
{"bond": "O-H", "radicals_formed": "[O]C(=O)CC(=O)Nc1cccc(C(=O)O)c1 + [H]", "bond_dissociation_enthalpy_kj_per_mol": 471.0}
{"bond": "C-O", "radicals_formed": "O=[C]CC(=O)Nc1cccc(C(=O)O)c1 + [OH]", "bond_dissociation_enthalpy_kj_per_mol": 463.4}
{"bond": "C-O", "radicals_formed": "O=[C]c1cccc(NC(=O)CC(=O)O)c1 + [OH]", "bond_dissociation_enthalpy_kj_per_mol": 458.8}
{"bond": "O-H", "radicals_formed": "[O]C(=O)c1cccc(NC(=O)CC(=O)O)c1 + [H]", "bond_dissociation_enthalpy_kj_per_mol": 458.1}
{"bond": "C-C", "radicals_formed": "O=C(O)CC(=O)Nc1c[c]ccc1 + O=[C]O", "bond_dissociation_enthalpy_kj_per_mol": 447.1}
{"bond": "N-H", "radicals_formed": "O=C(O)CC(=O)[N]c1cccc(C(=O)O)c1 + [H]", "bond_dissociation_enthalpy_kj_per_mol": 418.6}
{"bond": "C-H", "radicals_formed": "O=C(O)[CH]C(=O)Nc1cccc(C(=O)O)c1 + [H]", "bond_dissociation_enthalpy_kj_per_mol": 386.8}
{"bond": "C-C", "radicals_formed": "O=[C]O + [CH2]C(=O)Nc1cccc(C(=O)O)c1", "bond_dissociation_enthalpy_kj_per_mol": 373.1}
{"bond": "C-N", "radicals_formed": "O=[C]CC(=O)O + [NH]c1cccc(C(=O)O)c1", "bond_dissociation_enthalpy_kj_per_mol": 368.4}
{"bond": "C-C", "radicals_formed": "[CH2]C(=O)O + O=[C]Nc1cccc(C(=O)O)c1", "bond_dissociation_enthalpy_kj_per_mol": 353.0}

**CN(CN)C(=O)CC(C)(C)C**

{"bond": "C-H", "radicals_formed": "[CH2]C(C)(C)CC(=O)N(C)CN + [H]", "bond_dissociation_enthalpy_kj_per_mol": 428.3}
{"bond": "N-H", "radicals_formed": "CN(C[NH])C(=O)CC(C)(C)C + [H]", "bond_dissociation_enthalpy_kj_per_mol": 423.9}
{"bond": "C-H", "radicals_formed": "CN(CN)C(=O)[CH]C(C)(C)C + [H]", "bond_dissociation_enthalpy_kj_per_mol": 396.0}
{"bond": "C-H", "radicals_formed": "CN([CH]N)C(=O)CC(C)(C)C + [H]", "bond_dissociation_enthalpy_kj_per_mol": 387.1}
{"bond": "C-H", "radicals_formed": "[CH2]N(CN)C(=O)CC(C)(C)C + [H]", "bond_dissociation_enthalpy_kj_per_mol": 380.5}
{"bond": "C-N", "radicals_formed": "C[N]CN + CC(C)(C)C[C]=O", "bond_dissociation_enthalpy_kj_per_mol": 372.1}
{"bond": "C-N", "radicals_formed": "[CH3] + CC(C)(C)CC(=O)[N]CN", "bond_dissociation_enthalpy_kj_per_mol": 368.5}
{"bond": "C-C", "radicals_formed": "C[C](C)CC(=O)N(C)CN + [CH3]", "bond_dissociation_enthalpy_kj_per_mol": 362.8}
{"bond": "C-N", "radicals_formed": "C[N]C(=O)CC(C)(C)C + [CH2]N", "bond_dissociation_enthalpy_kj_per_mol": 355.6}
{"bond": "C-C", "radicals_formed": "CN([C]=O)CN + [CH2]C(C)(C)C", "bond_dissociation_enthalpy_kj_per_mol": 355.3}
{"bond": "C-C", "radicals_formed": "[CH2]C(=O)N(C)CN + C[C](C)C", "bond_dissociation_enthalpy_kj_per_mol": 345.9}
{"bond": "C-N", "radicals_formed": "[CH2]N(C)C(=O)CC(C)(C)C + [NH2]", "bond_dissociation_enthalpy_kj_per_mol": 336.2}

**ClCCCCC1CC1**

{"bond": "C-H", "radicals_formed": "ClCCCCC1[CH]C1 + [H]", "bond_dissociation_enthalpy_kj_per_mol": 455.1}
{"bond": "C-H", "radicals_formed": "ClCCCC[C]1CC1 + [H]", "bond_dissociation_enthalpy_kj_per_mol": 445.0}
{"bond": "C-H", "radicals_formed": "ClCC[CH]CC1CC1 + [H]", "bond_dissociation_enthalpy_kj_per_mol": 415.0}
{"bond": "C-C", "radicals_formed": "[CH2]CCCCl + [CH]1CC1", "bond_dissociation_enthalpy_kj_per_mol": 410.7}
{"bond": "C-H", "radicals_formed": "ClC[CH]CCC1CC1 + [H]", "bond_dissociation_enthalpy_kj_per_mol": 409.6}
{"bond": "C-H", "radicals_formed": "Cl[CH]CCCC1CC1 + [H]", "bond_dissociation_enthalpy_kj_per_mol": 407.4}
{"bond": "C-H", "radicals_formed": "ClCCC[CH]C1CC1 + [H]", "bond_dissociation_enthalpy_kj_per_mol": 406.5}
{"bond": "C-C", "radicals_formed": "[CH2]CCl + [CH2]CC1CC1", "bond_dissociation_enthalpy_kj_per_mol": 372.6}
{"bond": "C-C", "radicals_formed": "[CH2]Cl + [CH2]CCC1CC1", "bond_dissociation_enthalpy_kj_per_mol": 370.9}
{"bond": "C-C", "radicals_formed": "[CH2]CCCl + [CH2]C1CC1", "bond_dissociation_enthalpy_kj_per_mol": 362.4}
{"bond": "C-Cl", "radicals_formed": "[Cl] + [CH2]CCCC1CC1", "bond_dissociation_enthalpy_kj_per_mol": 356.1}

**CC(C)(C)C=NCc1ccccc1**

{"bond": "C-H", "radicals_formed": "CC(C)(C)C=NCc1cc[c]cc1 + [H]", "bond_dissociation_enthalpy_kj_per_mol": 471.9}
{"bond": "C-H", "radicals_formed": "CC(C)(C)C=NCc1[c]cccc1 + [H]", "bond_dissociation_enthalpy_kj_per_mol": 470.9}
{"bond": "C-H", "radicals_formed": "CC(C)(C)C=NCc1c[c]ccc1 + [H]", "bond_dissociation_enthalpy_kj_per_mol": 470.2}
{"bond": "C-H", "radicals_formed": "[CH2]C(C)(C)C=NCc1ccccc1 + [H]", "bond_dissociation_enthalpy_kj_per_mol": 427.7}
{"bond": "C-H", "radicals_formed": "CC(C)(C)[C]=NCc1ccccc1 + [H]", "bond_dissociation_enthalpy_kj_per_mol": 406.7}
{"bond": "C-C", "radicals_formed": "[CH2]N=CC(C)(C)C + [c]1ccccc1", "bond_dissociation_enthalpy_kj_per_mol": 382.1}
{"bond": "C-C", "radicals_formed": "C[C](C)C + [CH]=NCc1ccccc1", "bond_dissociation_enthalpy_kj_per_mol": 369.4}
{"bond": "C-H", "radicals_formed": "CC(C)(C)C=N[CH]c1ccccc1 + [H]", "bond_dissociation_enthalpy_kj_per_mol": 324.9}
{"bond": "C-C", "radicals_formed": "[CH3] + C[C](C)C=NCc1ccccc1", "bond_dissociation_enthalpy_kj_per_mol": 313.1}
{"bond": "C-N", "radicals_formed": "CC(C)(C)C=[N] + [CH2]c1ccccc1", "bond_dissociation_enthalpy_kj_per_mol": 260.2}

**FC(F)(F)c1ccc(C2C=CNC=C2)cc1**

{"bond": "C-F", "radicals_formed": "[F] + F[C](F)c1ccc(C2C=CNC=C2)cc1", "bond_dissociation_enthalpy_kj_per_mol": 500.4}
{"bond": "C-H", "radicals_formed": "FC(F)(F)c1ccc(C2[C]=CNC=C2)cc1 + [H]", "bond_dissociation_enthalpy_kj_per_mol": 475.2}
{"bond": "C-H", "radicals_formed": "FC(F)(F)c1[c]cc(C2C=CNC=C2)cc1 + [H]", "bond_dissociation_enthalpy_kj_per_mol": 475.1}
{"bond": "C-H", "radicals_formed": "FC(F)(F)c1c[c]c(C2C=CNC=C2)cc1 + [H]", "bond_dissociation_enthalpy_kj_per_mol": 473.0}
{"bond": "C-H", "radicals_formed": "FC(F)(F)c1ccc(C2C=[C]NC=C2)cc1 + [H]", "bond_dissociation_enthalpy_kj_per_mol": 471.6}
{"bond": "C-C", "radicals_formed": "F[C](F)F + [c]1ccc(C2C=CNC=C2)cc1", "bond_dissociation_enthalpy_kj_per_mol": 465.5}
{"bond": "N-H", "radicals_formed": "FC(F)(F)c1ccc(C2C=C[N]C=C2)cc1 + [H]", "bond_dissociation_enthalpy_kj_per_mol": 345.6}
{"bond": "C-C", "radicals_formed": "FC(F)(F)c1cc[c]cc1 + [CH]1C=CNC=C1", "bond_dissociation_enthalpy_kj_per_mol": 318.1}
{"bond": "C-H", "radicals_formed": "FC(F)(F)c1ccc([C]2C=CNC=C2)cc1 + [H]", "bond_dissociation_enthalpy_kj_per_mol": 273.0}

**COCNc1cccc(SC)c1**

{"bond": "C-H", "radicals_formed": "COCNc1cc[c]c(SC)c1 + [H]", "bond_dissociation_enthalpy_kj_per_mol": 478.0}
{"bond": "C-H", "radicals_formed": "COCNc1[c]ccc(SC)c1 + [H]", "bond_dissociation_enthalpy_kj_per_mol": 475.9}
{"bond": "C-H", "radicals_formed": "COCNc1[c]c(SC)ccc1 + [H]", "bond_dissociation_enthalpy_kj_per_mol": 470.5}
{"bond": "C-H", "radicals_formed": "COCNc1c[c]cc(SC)c1 + [H]", "bond_dissociation_enthalpy_kj_per_mol": 470.0}
{"bond": "C-N", "radicals_formed": "COC[NH] + CSc1c[c]ccc1", "bond_dissociation_enthalpy_kj_per_mol": 426.7}
{"bond": "C-H", "radicals_formed": "[CH2]OCNc1cccc(SC)c1 + [H]", "bond_dissociation_enthalpy_kj_per_mol": 405.2}
{"bond": "C-H", "radicals_formed": "[CH2]Sc1cccc(NCOC)c1 + [H]", "bond_dissociation_enthalpy_kj_per_mol": 392.5}
{"bond": "C-H", "radicals_formed": "CO[CH]Nc1cccc(SC)c1 + [H]", "bond_dissociation_enthalpy_kj_per_mol": 392.1}
{"bond": "N-H", "radicals_formed": "COC[N]c1cccc(SC)c1 + [H]", "bond_dissociation_enthalpy_kj_per_mol": 382.8}
{"bond": "C-S", "radicals_formed": "COCNc1c[c]ccc1 + C[S]", "bond_dissociation_enthalpy_kj_per_mol": 362.2}
{"bond": "C-O", "radicals_formed": "[CH3] + CSc1cccc(NC[O])c1", "bond_dissociation_enthalpy_kj_per_mol": 355.3}
{"bond": "C-O", "radicals_formed": "C[O] + [CH2]Nc1cccc(SC)c1", "bond_dissociation_enthalpy_kj_per_mol": 339.5}
{"bond": "C-N", "radicals_formed": "[CH2]OC + CSc1cccc([NH])c1", "bond_dissociation_enthalpy_kj_per_mol": 310.1}
{"bond": "C-S", "radicals_formed": "COCNc1cccc([S])c1 + [CH3]", "bond_dissociation_enthalpy_kj_per_mol": 281.6}

**CC(=O)c1cccc(S(=O)(=O)NCCN)c1**

{"bond": "C-H", "radicals_formed": "CC(=O)c1[c]c(S(=O)(=O)NCCN)ccc1 + [H]", "bond_dissociation_enthalpy_kj_per_mol": 480.2}
{"bond": "C-H", "radicals_formed": "CC(=O)c1cc[c]c(S(=O)(=O)NCCN)c1 + [H]", "bond_dissociation_enthalpy_kj_per_mol": 475.9}
{"bond": "C-H", "radicals_formed": "CC(=O)c1c[c]cc(S(=O)(=O)NCCN)c1 + [H]", "bond_dissociation_enthalpy_kj_per_mol": 473.8}
{"bond": "C-H", "radicals_formed": "CC(=O)c1[c]ccc(S(=O)(=O)NCCN)c1 + [H]", "bond_dissociation_enthalpy_kj_per_mol": 469.3}
{"bond": "N-H", "radicals_formed": "CC(=O)c1cccc(S(=O)(=O)[N]CCN)c1 + [H]", "bond_dissociation_enthalpy_kj_per_mol": 428.5}
{"bond": "N-H", "radicals_formed": "CC(=O)c1cccc(S(=O)(=O)NCC[NH])c1 + [H]", "bond_dissociation_enthalpy_kj_per_mol": 419.0}
{"bond": "C-C", "radicals_formed": "C[C]=O + NCCNS(=O)(=O)c1c[c]ccc1", "bond_dissociation_enthalpy_kj_per_mol": 407.5}
{"bond": "C-H", "radicals_formed": "[CH2]C(=O)c1cccc(S(=O)(=O)NCCN)c1 + [H]", "bond_dissociation_enthalpy_kj_per_mol": 402.2}
{"bond": "C-H", "radicals_formed": "CC(=O)c1cccc(S(=O)(=O)N[CH]CN)c1 + [H]", "bond_dissociation_enthalpy_kj_per_mol": 394.2}
{"bond": "C-H", "radicals_formed": "CC(=O)c1cccc(S(=O)(=O)NC[CH]N)c1 + [H]", "bond_dissociation_enthalpy_kj_per_mol": 388.2}
{"bond": "C-N", "radicals_formed": "CC(=O)c1cccc(S([NH])(=O)=O)c1 + [CH2]CN", "bond_dissociation_enthalpy_kj_per_mol": 385.6}
{"bond": "C-N", "radicals_formed": "[CH2]CNS(=O)(=O)c1cccc(C(C)=O)c1 + [NH2]", "bond_dissociation_enthalpy_kj_per_mol": 368.5}
{"bond": "C-C", "radicals_formed": "[CH3] + NCCNS(=O)(=O)c1cccc([C]=O)c1", "bond_dissociation_enthalpy_kj_per_mol": 357.2}
{"bond": "C-S", "radicals_formed": "CC(=O)c1c[c]ccc1 + NCCN[S](=O)=O", "bond_dissociation_enthalpy_kj_per_mol": 352.3}
{"bond": "C-C", "radicals_formed": "[CH2]NS(=O)(=O)c1cccc(C(C)=O)c1 + [CH2]N", "bond_dissociation_enthalpy_kj_per_mol": 334.8}
{"bond": "N-S", "radicals_formed": "CC(=O)c1cccc([S](=O)=O)c1 + [NH]CCN", "bond_dissociation_enthalpy_kj_per_mol": 315.8}

**CC(Br)c1cccs1**

{"bond": "C-H", "radicals_formed": "CC(Br)c1cc[c]s1 + [H]", "bond_dissociation_enthalpy_kj_per_mol": 492.5}
{"bond": "C-H", "radicals_formed": "CC(Br)c1c[c]cs1 + [H]", "bond_dissociation_enthalpy_kj_per_mol": 484.1}
{"bond": "C-H", "radicals_formed": "CC(Br)c1[c]ccs1 + [H]", "bond_dissociation_enthalpy_kj_per_mol": 484.1}
{"bond": "C-C", "radicals_formed": "C[CH]Br + [c]1cccs1", "bond_dissociation_enthalpy_kj_per_mol": 443.7}
{"bond": "C-H", "radicals_formed": "[CH2]C(Br)c1cccs1 + [H]", "bond_dissociation_enthalpy_kj_per_mol": 417.7}
{"bond": "C-H", "radicals_formed": "C[C](Br)c1cccs1 + [H]", "bond_dissociation_enthalpy_kj_per_mol": 351.5}
{"bond": "C-C", "radicals_formed": "[CH3] + Br[CH]c1cccs1", "bond_dissociation_enthalpy_kj_per_mol": 319.0}
{"bond": "C-Br", "radicals_formed": "C[CH]c1cccs1 + [Br]", "bond_dissociation_enthalpy_kj_per_mol": 231.3}